Conformers of NNc1nccc(S[C@H]2CCC[C@H]3CNC[C@H]32)n1 (computed, gas phase, atoms numbered as in the SMILES, hydrogens last, from a machine-learned potential, ±0.004 eV):

conformer: shape, ΔE (eV)
1: H19-N1-N2-C3 80°; N1-N2-C3-N4 166°; C6-C7-S8-C9 -174°; C7-S8-C9-C10 75°; S8 on C9 axial; C14 on C13 axial; C16 on C17 equatorial, 0.000
2: H19-N1-N2-C3 35°; N1-N2-C3-N4 -165°; C6-C7-S8-C9 -175°; C7-S8-C9-C10 76°, 0.020
3: H19-N1-N2-C3 -31°; N1-N2-C3-N4 -15°; C6-C7-S8-C9 -175°; C7-S8-C9-C10 77°, 0.031
4: H19-N1-N2-C3 -78°; N1-N2-C3-N4 -165°; C6-C7-S8-C9 -176°; C7-S8-C9-C10 77°, 0.047
5: H19-N1-N2-C3 82°; N1-N2-C3-N4 -15°; C6-C7-S8-C9 -177°; C7-S8-C9-C10 79°, 0.057